A distorted molecule, calculated positions (Å) and forces (kJ/mol/Å, ±0.9). Atoms in the order of the SMILES, hydrogens last

S=C(Cc1ccccc1)Cc1cccs1

Energy above the relaxed shape: 196.4 kJ/mol

27
positions, forces
S -2.445 2.545 -0.572 -138.1 157.2 1.3
C -1.349 1.406 -0.540 -16.3 -68.5 -57.3
C 0.057 1.691 -0.152 -109.2 -62.8 125.6
C 0.291 0.932 1.110 258.3 -209.2 283.1
C -0.260 1.348 2.397 1.7 1.8 -366.4
C -0.031 0.697 3.570 345.3 -252.8 -322.6
C 0.938 -0.366 3.574 -123.4 57.1 -108.5
C 1.536 -0.788 2.378 -101.0 139.8 -50.3
C 1.273 -0.183 1.133 -485.4 371.7 532.2
C -1.763 -0.005 -0.875 131.9 -134.0 168.7
C -0.878 -0.611 -1.924 121.9 -113.1 -174.1
C 0.019 -1.723 -1.884 -170.1 527.7 -564.0
C 0.761 -1.914 -3.115 -399.3 397.7 21.2
C 0.342 -0.990 -4.104 97.1 -103.6 29.9
S -0.850 0.140 -3.573 54.4 -126.5 148.8
H 0.697 1.287 -0.874 110.3 -19.7 -120.4
H 0.170 2.739 0.028 21.6 55.8 -24.0
H -0.914 2.199 2.260 -22.1 10.1 65.8
H -0.432 1.021 4.408 -179.6 127.0 371.7
H 1.115 -0.918 4.468 23.0 -12.9 51.1
H 2.233 -1.563 2.348 98.1 -115.4 39.0
H 1.763 -0.388 0.321 253.2 -141.5 -433.2
H -2.815 -0.073 -1.099 -21.6 19.9 -22.7
H -1.605 -0.602 0.100 -17.3 61.3 -132.0
H 0.106 -2.180 -1.046 79.3 -319.9 500.8
H 1.379 -2.683 -3.272 227.7 -246.6 -64.5
H 0.720 -0.945 -5.149 -40.4 -0.8 100.6